Calculated conformers of CC(=O)C[C@@H](Br)CC(F)F (gas phase, atoms numbered as in the SMILES, hydrogens last, ±0.4 kJ/mol):

conformer  shape                                                                     energy above the lowest (kJ/mol)
1          C1-C2-C4-C5 161°; C2-C4-C5-Br6 174°; C4-C5-C7-C8 -55°; C5-C7-C8-F9 -172°  0.00
2          C1-C2-C4-C5 175°; C2-C4-C5-Br6 167°; C4-C5-C7-C8 177°; C5-C7-C8-F9 -178°  1.24
3          C1-C2-C4-C5 -153°; C2-C4-C5-Br6 69°; C4-C5-C7-C8 175°; C5-C7-C8-F9 -61°   1.91
4          C1-C2-C4-C5 -154°; C2-C4-C5-Br6 72°; C4-C5-C7-C8 -60°; C5-C7-C8-F9 -175°  3.68
5          C1-C2-C4-C5 115°; C2-C4-C5-Br6 -66°; C4-C5-C7-C8 54°; C5-C7-C8-F9 52°     4.92